Electron affinities of radicals (calculated, gas phase, 298.15 K, from a machine-learned potential, ±0.6 kcal/mol)

{"radical": "CC(C)(C)c1cccc(C[CH]C=O)c1", "anion": "CC(C)(C)c1cccc(C[CH-]C=O)c1", "electron_affinity_kcal_per_mol": 47.1}
{"radical": "CC(C)(C)c1cccc(CCC[O])c1", "anion": "CC(C)(C)c1cccc(CCC[O-])c1", "electron_affinity_kcal_per_mol": 49.6}